# Bond lengths and angles (computed, gas phase, atoms numbered as in the SMILES, hydrogens last)

## COC(=O)Nc1csc(O[C@H]2CC[C@H](O)[C@H]2C(F)F)c1

bond	length (Å)
C1-O2	1.430
O2-C3	1.349
C3=O4	1.207
C3-N5	1.361
N5-C6	1.397
C6:C7	1.364
C7:S8	1.723
S8:C9	1.730
C9-O10	1.352
O10-C11	1.438
C11-C12	1.522
C12-C13	1.535
C13-C14	1.538
C14-O15	1.416
C14-C16	1.539
C16-C17	1.500
C17-F18	1.371
C17-F19	1.357
C9:C20	1.360
C20:C6	1.429
C16-C11	1.519
C1-H21	1.084
C1-H22	1.086
C1-H23	1.087
N5-H24	1.004
C7-H25	1.073
C11-H26	1.092
C12-H27	1.088
C12-H28	1.091
C13-H29	1.087
C13-H30	1.088
C14-H31	1.094
O15-H32	0.961
C16-H33	1.092
C17-H34	1.087
C20-H35	1.079

angle	value (degrees)
C1-O2-C3	113.7
O2-C3-O4	124.6
O2-C3-N5	109.3
O4-C3-N5	126.0
C3-N5-C6	125.2
N5-C6-C7	126.7
N5-C6-C20	119.8
C7-C6-C20	113.5
C6-C7-S8	111.2
C7-S8-C9	91.5
S8-C9-O10	123.4
S8-C9-C20	112.1
O10-C9-C20	124.4
C9-O10-C11	116.2

## COC(=O)Nc1csc(O[C@H]2CC[C@@H](O)[C@@H]2C(F)F)c1

bond	length (Å)
C1-O2	1.430
O2-C3	1.349
C3=O4	1.207
C3-N5	1.361
N5-C6	1.397
C6:C7	1.364
C7:S8	1.724
S8:C9	1.730
C9-O10	1.352
O10-C11	1.424
C11-C12	1.522
C12-C13	1.529
C13-C14	1.537
C14-O15	1.419
C14-C16	1.543
C16-C17	1.501
C17-F18	1.362
C17-F19	1.367
C9:C20	1.361
C20:C6	1.428
C16-C11	1.521
C1-H21	1.086
C1-H22	1.087
C1-H23	1.084
N5-H24	1.004
C7-H25	1.073
C11-H26	1.096
C12-H27	1.087
C12-H28	1.091
C13-H29	1.090
C13-H30	1.087
C14-H31	1.091
O15-H32	0.960
C16-H33	1.092
C17-H34	1.088
C20-H35	1.079

angle	value (degrees)
C1-O2-C3	113.8
O2-C3-O4	124.6
O2-C3-N5	109.3
O4-C3-N5	126.1
C3-N5-C6	125.3
N5-C6-C7	126.7
N5-C6-C20	119.7
C7-C6-C20	113.6
C6-C7-S8	111.1
C7-S8-C9	91.6
S8-C9-O10	123.8
S8-C9-C20	112.1
O10-C9-C20	124.0
C9-O10-C11	116.6

## C=Cc1cccc(COC(C)=O)c1

bond	length (Å)
C1=C2	1.336
C2-C3	1.469
C3:C4	1.396
C4:C5	1.390
C5:C6	1.388
C6:C7	1.396
C7-C8	1.500
C8-O9	1.445
O9-C10	1.346
C10-C11	1.499
C10=O12	1.205
C7:C13	1.390
C13:C3	1.398
C1-H14	1.080
C1-H15	1.081
C2-H16	1.084
C4-H17	1.082
C5-H18	1.081
C6-H19	1.082
C8-H20	1.087
C8-H21	1.087
C11-H22	1.087
C11-H23	1.084
C11-H24	1.089
C13-H25	1.081

angle	value (degrees)
C1-C2-C3	125.9
C2-C3-C4	119.3
C2-C3-C13	122.2
C4-C3-C13	118.5
C3-C4-C5	120.9
C4-C5-C6	119.9
C5-C6-C7	120.0
C6-C7-C8	120.0
C6-C7-C13	119.6
C8-C7-C13	120.4
C7-C8-O9	111.2
C8-O9-C10	115.7
O9-C10-C11	110.8
O9-C10-O12	123.9